Geometry (calculated, gas phase, Å, at the energy minimum)

31
C7H14ClFN4O3S
H 2.4788 -0.4709 -0.4990
H 1.1888 -2.2744 3.2875
F -1.0679 1.9069 0.2464
C -1.2875 0.6167 -1.7600
H -0.9477 -2.4726 0.1338
C 0.9289 0.8026 -0.2571
H 1.1549 1.0831 0.7794
C -0.5739 0.7859 -0.4158
N -1.8650 -0.5419 1.4256
C 0.8669 -2.4954 2.2745
O 1.1326 2.0740 -2.5569
H 1.8413 3.6043 0.3327
H -0.2005 -2.7297 2.2856
H 1.3499 -2.4945 -0.2078
H 1.4216 -3.3629 1.9059
N -0.5128 -1.6361 -0.2298
H -1.6628 1.5337 -2.2012
C 0.8799 -1.5570 0.0971
C -2.3229 -0.3015 -1.0770
H -1.1255 -0.4211 2.1067
H -2.5557 0.1854 1.5613
H 0.4110 3.7043 -0.5618
N 1.4764 -0.4803 -0.6393
C -1.3266 -0.4850 0.1031
Cl -3.8300 0.5389 -0.6451
H -2.6006 -1.2184 -1.5833
H -0.6691 0.0762 -2.4700
O 3.1379 1.8385 -1.0904
S 1.7386 2.0571 -1.2695
N 1.3972 3.4846 -0.5656
O 1.1439 -1.3504 1.4900
SMILES: CO[C@@H]1N[C@@H](S(N)(=O)=O)[C@@]2(F)C[C@H](Cl)[C@@]2(N)N1

31
C7H14ClFN4O3S
H -3.4152 1.3487 -0.6463
O 0.8861 -1.7769 1.1380
N -1.1278 -0.6369 1.0661
C -0.4002 0.8050 -0.8009
N 0.8217 0.6184 1.3771
O -2.6360 -0.4541 -2.4404
H 0.1587 -0.0927 -2.7834
H 2.5299 -2.9212 1.3896
C 0.1916 -0.6312 1.6446
H 1.5967 2.8314 -0.7933
H -3.7895 0.2961 0.6103
C 2.1555 -1.9612 1.7308
N 1.2858 2.4681 0.0956
C -1.0695 -0.4984 -0.3788
H 2.0815 -1.9741 2.8225
H 1.7260 -0.7095 -0.9010
C 1.6394 0.3485 -1.1243
H -1.5619 -1.5296 1.2753
H 0.1052 -0.7402 2.7281
H 0.5813 1.6238 -2.5451
Cl 3.2437 0.9210 -1.5995
C 0.8864 1.0947 0.0300
C 0.4559 0.6589 -2.0596
H -0.5283 -1.3246 -0.8551
H 2.8596 -1.1803 1.4311
N -3.6956 0.4128 -0.3893
S -2.7261 -0.7128 -1.0428
O -3.1617 -1.9702 -0.5264
H 0.5299 3.0369 0.4519
F -1.2958 1.8586 -0.7932
H 1.6729 0.7910 1.8885
SMILES: CO[C@@H]1N[C@@H](S(N)(=O)=O)[C@]2(F)C[C@@H](Cl)[C@]2(N)N1

31
C7H14ClFN4O3S
H -3.4163 -1.8300 -1.3799
N -0.0589 -1.1247 -0.8223
O -2.9845 -0.5754 1.5806
H 2.0680 0.0684 2.7881
O -2.0538 -2.6513 0.5435
H 2.8394 0.4036 -0.3618
C 1.2414 -0.5630 -1.1508
N 2.0293 -0.0958 -0.0151
N 0.7578 1.9806 0.3493
C 1.4933 0.8946 2.3885
H -0.5780 1.6300 2.4928
C 1.2277 0.7105 0.8710
O 1.0794 0.5122 -2.0627
S -2.3631 -1.2589 0.4926
H 1.8012 -1.3606 -1.6465
C 0.5366 0.1033 -3.3091
H 0.0652 -2.0616 -0.4567
N -3.2657 -0.9860 -0.8480
H 0.5382 0.9783 -3.9514
Cl 2.2614 2.3927 2.9411
H -0.3431 0.1667 3.5113
H 0.7946 1.9739 -0.6603
H -1.1641 0.5925 -0.2715
H 1.1579 -0.6759 -3.7583
C -0.0347 0.7013 2.6198
C 0.0219 -0.1375 1.3414
H -0.4773 -0.2745 -3.1904
F 0.4729 -1.3956 1.7485
C -0.8568 -0.3669 0.1404
H -4.1163 -0.4905 -0.6254
H 1.3265 2.7395 0.7015
SMILES: CO[C@@H]1N[C@@H](S(N)(=O)=O)[C@]2(F)C[C@H](Cl)[C@@]2(N)N1

19
C5H9NO3S
O -2.6689 -0.6939 0.0189
N 2.4368 0.2734 0.1690
H 1.4723 -3.0269 -0.3712
O 2.8655 -2.3824 0.9293
H -2.3691 1.6166 -1.5106
O -2.3356 0.8844 1.9128
S -2.0958 0.5082 0.5513
C -0.3589 0.4496 0.3146
H 3.3823 0.2561 -0.1884
C 1.6733 -0.7962 -0.4288
H -2.0951 2.7577 -0.1500
C 0.1903 -0.6150 -0.2611
H -3.6741 1.9481 -0.3341
H 2.5210 0.1018 1.1648
C 2.0330 -2.1903 0.0819
H 1.8702 -0.8177 -1.5078
H -0.4602 -1.4108 -0.6080
C -2.5999 1.8526 -0.4762
H 0.2129 1.2849 0.6937
SMILES: CS(=O)(=O)/C=C/[C@@H](N)C=O

19
C5H9NO3S
H 0.8751 -1.5676 -2.8046
O -0.5692 -1.9859 0.7915
O -0.7846 0.2722 -1.4213
C -1.3118 -1.0386 0.8681
C 1.2653 0.6420 0.1448
H -1.7235 1.5341 0.0736
H 2.3023 -1.3473 -1.7557
N -1.8660 1.3165 1.0516
C -0.9134 0.3009 1.4691
C 1.2166 -1.3386 -1.7971
O 1.3188 1.1958 -2.3607
C 0.5507 0.6342 1.2725
H 1.0852 0.9352 2.1666
S 0.6548 0.2964 -1.4654
H -1.7545 2.1629 1.5906
H 0.7782 -2.0147 -1.0683
H -2.3676 -1.0901 0.5614
H -1.0621 0.1540 2.5436
H 2.3056 0.9383 0.1395
SMILES: CS(=O)(=O)/C=C\[C@@H](N)C=O

17
C7H9F
C -1.1049 0.1773 0.4643
H 1.9515 -0.2338 -0.9082
C 1.0047 -0.4703 -0.4265
H -1.8473 0.9601 0.5998
H 1.9888 2.3824 3.0204
H -2.0228 -0.2380 -1.4637
C 0.2837 0.7482 0.1431
H -1.0377 -0.3904 1.3906
C -1.4057 -0.7491 -0.7263
H 0.1914 1.4660 -0.6779
H 0.1480 -2.1798 -1.4009
H -1.9505 -1.6349 -0.4093
C -0.0293 -1.1088 -1.3374
C 1.5065 1.9217 2.1949
H 0.0744 -0.6962 -2.3406
F 1.2881 -1.3466 0.6176
C 0.9608 1.3922 1.2601
SMILES: C#C[C@@H]1CCC[C@@H]1F